# Computed reaction thermochemistry (gas phase, 298.15 K, ±3 kJ/mol)

reaction	type	ΔH (kJ/mol)	ΔG (kJ/mol)
CC(=O)Oc1cnccc1S + O[N+](=O)[O-] (nitric acid) ⇌ CC(=O)Oc1cncc([N+](=O)[O-])c1S + O (water)	nitration of the aromatic ring with nitric acid	-108	-99
CC(=O)Oc1cnccc1S + ClCl (chlorine) ⇌ O=C(CCl)Oc1cnccc1S + Cl (hydrogen chloride)	chlorination of a saturated carbon	-96	-91
CC(=O)Oc1cnccc1S + O[N+](=O)[O-] (nitric acid) ⇌ CC(=O)Oc1cnc([N+](=O)[O-])cc1S + O (water)	nitration of the aromatic ring with nitric acid	-117	-111
CC(=O)Oc1cnccc1S + O (water) ⇌ CC(=O)O (acetic acid) + Oc1cnccc1S	hydrolysis of the C(=O)-O bond	-13	-18
CC(=O)Oc1cnccc1S(C)(=O)=O + ClCl (chlorine) ⇌ CC(=O)Oc1cncc(Cl)c1S(C)(=O)=O + Cl (hydrogen chloride)	chlorination of the aromatic ring	-98	-95
CC(=O)Oc1cnccc1S(C)(=O)=O + O[N+](=O)[O-] (nitric acid) ⇌ CC(=O)Oc1cncc([N+](=O)[O-])c1S(C)(=O)=O + O (water)	nitration of the aromatic ring with nitric acid	-83	-76
CC(=O)Oc1cnccc1S(C)(=O)=O + C (methane) ⇌ CC (ethane) + CS(=O)(=O)c1ccncc1OC=O	exchange of groups with methane	50	48
CC(=O)Oc1cnccc1S(C)(=O)=O + ClCl (chlorine) ⇌ CC(=O)Oc1cnc(Cl)cc1S(C)(=O)=O + Cl (hydrogen chloride)	chlorination of the aromatic ring	-122	-120